Conformers (calculated, isolated molecules, atoms numbered as in the SMILES, hydrogens last, ±0.1 kcal/mol):

C=Cc1nc(C[C@H]2CS[C@H]3[C@H]4CCC[C@H]4C[C@H]23)cs1

conformer	shape	ΔE (kcal/mol)
1	C1-C2-C3-N4 179°; N4-C5-C6-C7 -56°; C5-C6-C7-C8 -180°	0.00
2	C1-C2-C3-N4 -179°; N4-C5-C6-C7 -56°; C5-C6-C7-C8 177°	0.04
3	C1-C2-C3-N4 -178°; N4-C5-C6-C7 -77°; C5-C6-C7-C8 -65°	0.11
4	C1-C2-C3-N4 2°; N4-C5-C6-C7 -54°; C5-C6-C7-C8 178°	0.24
5	C1-C2-C3-N4 178°; N4-C5-C6-C7 63°; C5-C6-C7-C8 63°	0.50

C=Cc1nc(C[C@H]2CS[C@H]3[C@H]4CCC[C@H]4C[C@@H]23)cs1

conformer	shape	ΔE (kcal/mol)
1	C1-C2-C3-N4 -2°; N4-C5-C6-C7 -60°; C5-C6-C7-C8 177°	0.00
2	C1-C2-C3-N4 -1°; N4-C5-C6-C7 62°; C5-C6-C7-C8 63°	0.32
3	C1-C2-C3-N4 176°; N4-C5-C6-C7 -76°; C5-C6-C7-C8 64°	0.66
4	C1-C2-C3-N4 180°; N4-C5-C6-C7 -59°; C5-C6-C7-C8 -180°	0.69
5	C1-C2-C3-N4 -1°; N4-C5-C6-C7 -81°; C5-C6-C7-C8 61°	0.88

C=Cc1nc(C[C@H]2CS[C@H]3[C@@H]4CCC[C@@H]4C[C@H]23)cs1

conformer	shape	ΔE (kcal/mol)
1	C1-C2-C3-N4 180°; N4-C5-C6-C7 -56°; C5-C6-C7-C8 179°	0.00
2	C1-C2-C3-N4 -1°; N4-C5-C6-C7 -54°; C5-C6-C7-C8 180°	0.20
3	C1-C2-C3-N4 179°; N4-C5-C6-C7 65°; C5-C6-C7-C8 62°	0.56
4	C1-C2-C3-N4 2°; N4-C5-C6-C7 -77°; C5-C6-C7-C8 -66°	0.86

C=Cc1nc(CCl)oc1OCC

conformer	shape	ΔE (kcal/mol)
1	C1-C2-C3-N4 0°; N4-C5-C6-Cl7 108°; O8-C9-O10-C11 51°; C9-O10-C11-C12 62°	0.00
2	C1-C2-C3-N4 0°; N4-C5-C6-Cl7 107°; O8-C9-O10-C11 53°; C9-O10-C11-C12 176°	0.16
3	C1-C2-C3-N4 3°; N4-C5-C6-Cl7 -109°; O8-C9-O10-C11 -94°; C9-O10-C11-C12 68°	0.84
4	C1-C2-C3-N4 -173°; N4-C5-C6-Cl7 -108°; O8-C9-O10-C11 -43°; C9-O10-C11-C12 -61°	0.92
5	C1-C2-C3-N4 -176°; N4-C5-C6-Cl7 -107°; O8-C9-O10-C11 -27°; C9-O10-C11-C12 -173°	1.16

C=Cc1nc(CN[C@H](OCC)c2cnnc(NN)n2)nnc1C=O

conformer	shape	ΔE (kcal/mol)
1	C1-C2-C3-N4 7°; N4-C5-C6-N7 -53°; C5-C6-N7-C8 -68°; C6-N7-C8-O9 -156°; N7-C8-O9-C10 171°	0.00
2	C1-C2-C3-N4 2°; N4-C5-C6-N7 -155°; C5-C6-N7-C8 -171°; C6-N7-C8-O9 -165°; N7-C8-O9-C10 64°	1.71
3	C1-C2-C3-N4 2°; N4-C5-C6-N7 -38°; C5-C6-N7-C8 -74°; C6-N7-C8-O9 45°; N7-C8-O9-C10 95°	2.49
4	C1-C2-C3-N4 -3°; N4-C5-C6-N7 17°; C5-C6-N7-C8 66°; C6-N7-C8-O9 -164°; N7-C8-O9-C10 147°	2.76
5	C1-C2-C3-N4 10°; N4-C5-C6-N7 7°; C5-C6-N7-C8 77°; C6-N7-C8-O9 -168°; N7-C8-O9-C10 69°	3.10

C=Cc1nc(CS)ns1

conformer	shape	ΔE (kcal/mol)
1	C1-C2-C3-N4 0°; N4-C5-C6-S7 68°; C5-C6-S7-H15 -59°	0.00
2	C1-C2-C3-N4 180°; N4-C5-C6-S7 -68°; C5-C6-S7-H15 60°	0.08
3	C1-C2-C3-N4 -1°; N4-C5-C6-S7 -84°; C5-C6-S7-H15 -64°	0.34
4	C1-C2-C3-N4 179°; N4-C5-C6-S7 -84°; C5-C6-S7-H15 -66°	0.47
5	C1-C2-C3-N4 0°; N4-C5-C6-S7 -76°; C5-C6-S7-H15 176°	2.12